Tautomers, calculated (gas phase, 298.15 K, machine-learned potential, ±0.017 eV)

| tautomer A | tautomer B | ΔH (A to B) (eV) | ΔG (A to B) (eV) |
| --- | --- | --- | --- |
| OC1=C(C(F)(F)F)CC1 | O=C1CCC1C(F)(F)F | -0.511 | -0.517 |
| OC1=CCC1C(F)(F)F | O=C1CCC1C(F)(F)F | -0.553 | -0.563 |
| OC1=C(C(F)F)CC1 | O=C1CCC1C(F)F | -0.560 | -0.569 |
| OC1=CCC1C(F)F | O=C1CCC1C(F)F | -0.570 | -0.586 |
| OC1=C(C2CC2)CC1 | O=C1CCC1C1CC1 | -0.554 | -0.553 |
| OC1=CCC1C1CC1 | O=C1CCC1C1CC1 | -0.640 | -0.656 |
| OC1=CCC1C1CCC1 | O=C1CCC1C1CCC1 | -0.652 | -0.656 |
| OC1=C(C2CCC2)CC1 | O=C1CCC1C1CCC1 | -0.599 | -0.587 |